Computed forces (±0.009 eV/Å), one bond to hydrogen stretched or pressed. Atoms in the order of the SMILES, hydrogens last

molecule	bond	relaxed length (Å)	length (Å)	force on H, away from its neighbour (eV/Å)	energy above the relaxed shape (eV)
C#Cc1cccc(/C=C/CF)c1	C12–H21	1.081	0.952	6.682	0.382